## Calculated bond dissociation enthalpies (gas phase, 298.15 K, from a machine-learned potential, ±0.5 kcal/mol)

### CSCNC(=O)OCF

{"bond": "C-S", "radicals_formed": "C[S] + [CH2]NC(=O)OCF", "bond_dissociation_enthalpy_kcal_per_mol": 68.0}
{"bond": "C-S", "radicals_formed": "[CH3] (methyl radical) + O=C(NC[S])OCF", "bond_dissociation_enthalpy_kcal_per_mol": 75.3}
{"bond": "C-N", "radicals_formed": "[CH2]SC + [NH]C(=O)OCF", "bond_dissociation_enthalpy_kcal_per_mol": 90.7}
{"bond": "C-H", "radicals_formed": "CS[CH]NC(=O)OCF + [H] (hydrogen atom)", "bond_dissociation_enthalpy_kcal_per_mol": 92.3}
{"bond": "C-O", "radicals_formed": "CSCN[C]=O + [O]CF", "bond_dissociation_enthalpy_kcal_per_mol": 94.8}
{"bond": "C-O", "radicals_formed": "CSCNC([O])=O + [CH2]F", "bond_dissociation_enthalpy_kcal_per_mol": 95.0}
{"bond": "C-H", "radicals_formed": "[CH2]SCNC(=O)OCF + [H] (hydrogen atom)", "bond_dissociation_enthalpy_kcal_per_mol": 96.7}
{"bond": "C-H", "radicals_formed": "CSCNC(=O)O[CH]F + [H] (hydrogen atom)", "bond_dissociation_enthalpy_kcal_per_mol": 101.9}
{"bond": "C-N", "radicals_formed": "CSC[NH] + O=[C]OCF", "bond_dissociation_enthalpy_kcal_per_mol": 102.9}
{"bond": "N-H", "radicals_formed": "CSC[N]C(=O)OCF + [H] (hydrogen atom)", "bond_dissociation_enthalpy_kcal_per_mol": 109.1}
{"bond": "C-F", "radicals_formed": "[CH2]OC(=O)NCSC + [F] (fluorine atom)", "bond_dissociation_enthalpy_kcal_per_mol": 115.6}

### CC(O)C(O)S

{"bond": "C-S", "radicals_formed": "CC(O)[CH]O + [SH] (sulfanyl radical)", "bond_dissociation_enthalpy_kcal_per_mol": 74.5}
{"bond": "C-C", "radicals_formed": "C[CH]O + O[CH]S", "bond_dissociation_enthalpy_kcal_per_mol": 83.3}
{"bond": "C-C", "radicals_formed": "[CH3] (methyl radical) + O[CH]C(O)S", "bond_dissociation_enthalpy_kcal_per_mol": 86.8}
{"bond": "S-H", "radicals_formed": "CC(O)C(O)[S] + [H] (hydrogen atom)", "bond_dissociation_enthalpy_kcal_per_mol": 89.0}
{"bond": "C-O", "radicals_formed": "CC(O)[CH]S + [OH] (hydroxyl radical)", "bond_dissociation_enthalpy_kcal_per_mol": 92.2}
{"bond": "C-H", "radicals_formed": "C[C](O)C(O)S + [H] (hydrogen atom)", "bond_dissociation_enthalpy_kcal_per_mol": 92.5}
{"bond": "C-H", "radicals_formed": "CC(O)[C](O)S + [H] (hydrogen atom)", "bond_dissociation_enthalpy_kcal_per_mol": 94.2}
{"bond": "C-O", "radicals_formed": "C[CH]C(O)S + [OH] (hydroxyl radical)", "bond_dissociation_enthalpy_kcal_per_mol": 97.7}
{"bond": "C-H", "radicals_formed": "[CH2]C(O)C(O)S + [H] (hydrogen atom)", "bond_dissociation_enthalpy_kcal_per_mol": 103.1}
{"bond": "O-H", "radicals_formed": "CC(O)C([O])S + [H] (hydrogen atom)", "bond_dissociation_enthalpy_kcal_per_mol": 103.7}
{"bond": "O-H", "radicals_formed": "CC([O])C(O)S + [H] (hydrogen atom)", "bond_dissociation_enthalpy_kcal_per_mol": 108.4}

### OCCCC=CC1CC1

{"bond": "C-C", "radicals_formed": "[CH2]CO + [CH2]C=CC1CC1", "bond_dissociation_enthalpy_kcal_per_mol": 73.9}
{"bond": "C-H", "radicals_formed": "OCC[CH]C=CC1CC1 + [H] (hydrogen atom)", "bond_dissociation_enthalpy_kcal_per_mol": 84.9}
{"bond": "C-C", "radicals_formed": "[CH2]O + [CH2]CC=CC1CC1", "bond_dissociation_enthalpy_kcal_per_mol": 87.8}
{"bond": "C-O", "radicals_formed": "[OH] (hydroxyl radical) + [CH2]CCC=CC1CC1", "bond_dissociation_enthalpy_kcal_per_mol": 94.9}
{"bond": "C-H", "radicals_formed": "O[CH]CCC=CC1CC1 + [H] (hydrogen atom)", "bond_dissociation_enthalpy_kcal_per_mol": 95.0}
{"bond": "C-H", "radicals_formed": "OCCCC=C[C]1CC1 + [H] (hydrogen atom)", "bond_dissociation_enthalpy_kcal_per_mol": 95.8}
{"bond": "C-H", "radicals_formed": "OC[CH]CC=CC1CC1 + [H] (hydrogen atom)", "bond_dissociation_enthalpy_kcal_per_mol": 99.4}
{"bond": "C-C", "radicals_formed": "[CH2]CCO + [CH]=CC1CC1", "bond_dissociation_enthalpy_kcal_per_mol": 101.3}
{"bond": "O-H", "radicals_formed": "[O]CCCC=CC1CC1 + [H] (hydrogen atom)", "bond_dissociation_enthalpy_kcal_per_mol": 104.4}
{"bond": "C-H", "radicals_formed": "OCCCC=[C]C1CC1 + [H] (hydrogen atom)", "bond_dissociation_enthalpy_kcal_per_mol": 107.2}
{"bond": "C-H", "radicals_formed": "OCCC[C]=CC1CC1 + [H] (hydrogen atom)", "bond_dissociation_enthalpy_kcal_per_mol": 108.2}
{"bond": "C-H", "radicals_formed": "OCCCC=CC1[CH]C1 + [H] (hydrogen atom)", "bond_dissociation_enthalpy_kcal_per_mol": 109.2}
{"bond": "C-C", "radicals_formed": "[CH]=CCCCO + [CH]1CC1", "bond_dissociation_enthalpy_kcal_per_mol": 110.7}

### CNC(=O)OCCN

{"bond": "C-C", "radicals_formed": "[CH2]OC(=O)NC + [CH2]N", "bond_dissociation_enthalpy_kcal_per_mol": 82.5}
{"bond": "C-N", "radicals_formed": "[CH2]COC(=O)NC + [NH2] (amino radical)", "bond_dissociation_enthalpy_kcal_per_mol": 87.0}
{"bond": "C-O", "radicals_formed": "CNC([O])=O + [CH2]CN", "bond_dissociation_enthalpy_kcal_per_mol": 90.0}
{"bond": "C-H", "radicals_formed": "CNC(=O)OC[CH]N + [H] (hydrogen atom)", "bond_dissociation_enthalpy_kcal_per_mol": 91.7}
{"bond": "C-H", "radicals_formed": "[CH2]NC(=O)OCCN + [H] (hydrogen atom)", "bond_dissociation_enthalpy_kcal_per_mol": 94.0}
{"bond": "C-N", "radicals_formed": "[CH3] (methyl radical) + [NH]C(=O)OCCN", "bond_dissociation_enthalpy_kcal_per_mol": 94.7}
{"bond": "C-H", "radicals_formed": "CNC(=O)O[CH]CN + [H] (hydrogen atom)", "bond_dissociation_enthalpy_kcal_per_mol": 98.2}
{"bond": "C-O", "radicals_formed": "CN[C]=O + NCC[O]", "bond_dissociation_enthalpy_kcal_per_mol": 99.0}
{"bond": "N-H", "radicals_formed": "CNC(=O)OCC[NH] + [H] (hydrogen atom)", "bond_dissociation_enthalpy_kcal_per_mol": 100.4}
{"bond": "C-N", "radicals_formed": "C[NH] + NCCO[C]=O", "bond_dissociation_enthalpy_kcal_per_mol": 101.0}
{"bond": "N-H", "radicals_formed": "C[N]C(=O)OCCN + [H] (hydrogen atom)", "bond_dissociation_enthalpy_kcal_per_mol": 107.1}